Reaction energies (calculated, gas phase, 298.15 K, ±0.7 kcal/mol)

{"reaction": "O=C(O)C(O)C(=O)OC[N+](=O)[O-] + methane (C) = CC(O)C(=O)OC[N+](=O)[O-] + formic acid (O=CO)", "type": "exchange of groups with methane", "delta_h_kcal_per_mol": 2.8, "gibbs_energy_of_reaction_kcal_per_mol": 0.4}
{"reaction": "O=C(O)COC(=O)C(O)Br = O=C(O)COC(=O)C(=O)Br + hydrogen ([H][H])", "type": "loss of hydrogen from the alcohol", "delta_h_kcal_per_mol": 21.5, "gibbs_energy_of_reaction_kcal_per_mol": 12.7}
{"reaction": "O=C(O)COC(=O)C(O)C(F)(F)F + methane (C) = CC(F)(F)F + O=C(O)COC(=O)CO", "type": "exchange of groups with methane", "delta_h_kcal_per_mol": -2.6, "gibbs_energy_of_reaction_kcal_per_mol": -4.9}
{"reaction": "O=C(O)COC(=O)C(O)C1CC1 + methane (C) = methylcyclopropane (CC1CC1) + O=C(O)COC(=O)CO", "type": "exchange of groups with methane", "delta_h_kcal_per_mol": 6.6, "gibbs_energy_of_reaction_kcal_per_mol": 3.9}
{"reaction": "O=C(O)COC(=O)C(O)O = O=C(O)COC(=O)C(=O)O + hydrogen ([H][H])", "type": "loss of hydrogen from the alcohol", "delta_h_kcal_per_mol": 8.1, "gibbs_energy_of_reaction_kcal_per_mol": 0.0}
{"reaction": "O=C(O)COC(=O)C(O)S + water (O) = O=C(O)C(O)S + O=C(O)CO", "type": "hydrolysis of the C(=O)-O bond", "delta_h_kcal_per_mol": 1.6, "gibbs_energy_of_reaction_kcal_per_mol": 0.0}
{"reaction": "O=C(O)COC(=O)C(O)[N+](=O)[O-] + chlorine (ClCl) = O=C(O)COC(=O)C(O)(Cl)[N+](=O)[O-] + hydrogen chloride (Cl)", "type": "chlorination of a saturated carbon", "delta_h_kcal_per_mol": -22.6, "gibbs_energy_of_reaction_kcal_per_mol": -21.6}
{"reaction": "O=C(OCBr)C(O)CO = O=C(C=CO)OCBr + water (O)", "type": "loss of water", "delta_h_kcal_per_mol": -1.6, "gibbs_energy_of_reaction_kcal_per_mol": -12.3}